**Enthalpies of homolysis (calculated, isolated molecules, 298.15 K, ±0.02 eV)**

CC(C)CC=NCN:

bond	radicals formed	enthalpy of homolysis (eV)
C-H	[CH2]C(C)CC=NCN + hydrogen atom ([H])	4.410
N-H	CC(C)CC=NC[NH] + hydrogen atom ([H])	4.381
C-H	C[C](C)CC=NCN + hydrogen atom ([H])	4.215
C-H	CC(C)C[C]=NCN + hydrogen atom ([H])	4.179
C-C	[CH2]C(C)C + [CH]=NCN	3.909
C-C	methyl radical ([CH3]) + C[CH]CC=NCN	3.853
C-H	CC(C)[CH]C=NCN + hydrogen atom ([H])	3.811
C-H	CC(C)CC=N[CH]N + hydrogen atom ([H])	3.421
C-N	[CH2]N=CCC(C)C + amino radical ([NH2])	3.357
C-C	isopropyl radical (C[CH]C) + [CH2]C=NCN	3.340
C-N	CC(C)CC=[N] + [CH2]N	3.049

CC(C)CC=NCO:

bond	radicals formed	enthalpy of homolysis (eV)
O-H	CC(C)CC=NC[O] + hydrogen atom ([H])	4.530
C-H	[CH2]C(C)CC=NCO + hydrogen atom ([H])	4.420
C-H	C[C](C)CC=NCO + hydrogen atom ([H])	4.215
C-H	CC(C)C[C]=NCO + hydrogen atom ([H])	4.210
C-C	[CH2]C(C)C + [CH]=NCO	3.951
C-C	methyl radical ([CH3]) + C[CH]CC=NCO	3.845
C-H	CC(C)[CH]C=NCO + hydrogen atom ([H])	3.814
C-O	[CH2]N=CCC(C)C + hydroxyl radical ([OH])	3.720
C-H	CC(C)CC=N[CH]O + hydrogen atom ([H])	3.418
C-C	isopropyl radical (C[CH]C) + [CH2]C=NCO	3.344
C-N	CC(C)CC=[N] + [CH2]O	3.228

CC(C)CC=NCS:

bond	radicals formed	enthalpy of homolysis (eV)
C-H	[CH2]C(C)CC=NCS + hydrogen atom ([H])	4.434
C-H	CC(C)C[C]=NCS + hydrogen atom ([H])	4.218
C-H	C[C](C)CC=NCS + hydrogen atom ([H])	4.209
C-C	[CH2]C(C)C + [CH]=NCS	3.973
C-C	methyl radical ([CH3]) + C[CH]CC=NCS	3.841
C-H	CC(C)[CH]C=NCS + hydrogen atom ([H])	3.802
S-H	CC(C)CC=NC[S] + hydrogen atom ([H])	3.794
C-H	CC(C)CC=N[CH]S + hydrogen atom ([H])	3.585
C-C	isopropyl radical (C[CH]C) + [CH2]C=NCS	3.336
C-N	CC(C)CC=[N] + [CH2]S	2.966
C-S	[CH2]N=CCC(C)C + sulfanyl radical ([SH])	2.752